Isomers of C6H7F3N2O3 (calculated, isolated molecules, 298.15 K, from a machine-learned potential, ±3 kJ/mol)

{"isomer": "NC[C@H]1C(=O)NC(=O)[C@@H]1OC(F)(F)F", "enthalpy_above_the_lowest_of_these_kj_per_mol": 0.0}
{"isomer": "CC(=O)N[C@H]1C(=O)N[C@@H]1OC(F)(F)F", "enthalpy_above_the_lowest_of_these_kj_per_mol": 53.9}
{"isomer": "CC(=O)NC[C@](O)(C#N)OC(F)(F)F", "enthalpy_above_the_lowest_of_these_kj_per_mol": 65.4}
{"isomer": "CC(=O)OC[C@](N)(C#N)OC(F)(F)F", "enthalpy_above_the_lowest_of_these_kj_per_mol": 97.9}